## Computed conformers of NC(=O)c1cccc(/C=C\CS)c1 (isolated molecules, atoms numbered as in the SMILES, hydrogens last, from a machine-learned potential, ±0.1 kcal/mol)

| conformer | shape | energy above the lowest (kcal/mol) |
| --- | --- | --- |
| 1 | H14-N1-C2-O3 171°; N1-C2-C4-C5 170°; C7-C8-C9-C10 -139°; C9-C10-C11-S12 -103°; C10-C11-S12-H23 -165° | 0.00 |
| 2 | H14-N1-C2-O3 174°; N1-C2-C4-C5 175°; C7-C8-C9-C10 -139°; C9-C10-C11-S12 -101°; C10-C11-S12-H23 -40° | 0.41 |
| 3 | H14-N1-C2-O3 9°; N1-C2-C4-C5 -21°; C7-C8-C9-C10 -138°; C9-C10-C11-S12 125°; C10-C11-S12-H23 -60° | 1.24 |
| 4 | H14-N1-C2-O3 10°; N1-C2-C4-C5 -18°; C7-C8-C9-C10 -138°; C9-C10-C11-S12 -116°; C10-C11-S12-H23 65° | 1.24 |
| 5 | H14-N1-C2-O3 9°; N1-C2-C4-C5 -20°; C7-C8-C9-C10 41°; C9-C10-C11-S12 -103°; C10-C11-S12-H23 -53° | 1.47 |